## Tautomeric equilibria (calculated, isolated molecules, 298.15 K, ±0.3 to 0.7 kcal/mol)

tautomer A	tautomer B	ΔH (A to B) (kcal/mol)	ΔG (A to B) (kcal/mol)
N#Cc1ccc(CC(=C(O)O)C2CC2)cc1	N#Cc1ccc(CC(C(=O)O)C2CC2)cc1	-22.8	-22.9
N=C(O)C(Cc1ccco1)=C(O)O	NC(=O)C(Cc1ccco1)C(=O)O	-21.3	-22.1
NC(=O)C(Cc1ccco1)=C(O)O	NC(=O)C(Cc1ccco1)C(=O)O	-8.1	-8.8
N=C(O)C(Cc1ccco1)C(=O)O	NC(=O)C(Cc1ccco1)C(=O)O	-13.7	-14.1
NC(O)=C(Cc1ccco1)C(=O)O	NC(=O)C(Cc1ccco1)C(=O)O	-6.0	-6.5
NC(O)=CC(=C(O)O)C1CO1	NC(=O)CC(C(=O)O)C1CO1	-39.6	-39.2
NC(O)=CC(C(=O)O)C1CO1	NC(=O)CC(C(=O)O)C1CO1	-22.1	-21.3
N=C(O)CC(C(=O)O)C1CO1	NC(=O)CC(C(=O)O)C1CO1	-15.0	-13.8
N=C(O)CC(=C(O)O)C1CO1	NC(=O)CC(C(=O)O)C1CO1	-29.9	-30.2
NC(O)=CC(Cl)C(=O)O	NC(=O)CC(Cl)C(=O)O	-19.5	-20.2
N=C(O)CC(Cl)C(=O)O	NC(=O)CC(Cl)C(=O)O	-13.2	-13.6
NC(O)=CC(Cl)=C(O)O	NC(=O)CC(Cl)C(=O)O	-39.3	-40.3
N=C(O)CC(Cl)=C(O)O	NC(=O)CC(Cl)C(=O)O	-33.6	-34.5
N=C(CCl)C(O)O	NC(CCl)C(=O)O	-19.7	-18.9
NC(=CCl)C(O)O	NC(CCl)C(=O)O	-20.5	-20.1
NC(CCl)=C(O)O	NC(CCl)C(=O)O	-18.7	-18.1
N=C(CF)C(O)O	NC(CF)C(=O)O	-19.8	-19.7
NC(=CF)C(O)O	NC(CF)C(=O)O	-22.2	-22.4
NC(CF)=C(O)O	NC(CF)C(=O)O	-24.2	-23.7